Computed positions (Å) and forces (eV/Å, ±0.009), distorted molecules. Atoms in the order of the SMILES, hydrogens last

**FC(F)(F)c1ccc(/C(=C/[C@@H]2CO2)C2CC2)cc1**

Energy above the relaxed shape: 1.15 eV

atom	x (Å)	y (Å)	z (Å)	Fx (eV/Å)	Fy (eV/Å)	Fz (eV/Å)
F1	-1.00	5.13	-1.56	-0.03	-0.38	-0.02
C2	-0.51	4.20	-2.38	1.46	-0.96	0.69
F3	0.63	4.68	-2.88	0.10	0.38	-0.28
F4	-1.38	4.10	-3.40	0.20	-0.36	0.45
C5	-0.17	2.83	-1.64	-13.91	4.66	-4.05
C6	0.94	2.45	-1.31	9.06	-2.42	2.36
C7	1.09	1.25	-0.63	-0.03	-1.29	0.71
C8	-0.02	0.45	-0.34	1.03	0.13	0.03
C9	0.16	-0.85	0.35	0.01	0.02	0.00
C10	-0.66	-1.88	0.08	0.02	0.00	0.01
C11	-0.56	-3.22	0.66	-0.01	0.00	-0.01
C12	-1.04	-4.38	-0.11	0.03	0.00	0.02
O13	-1.82	-3.85	0.96	-0.01	0.00	0.00
C14	1.32	-0.98	1.29	0.00	-0.01	0.02
C15	1.50	0.04	2.38	0.02	0.01	0.01
C16	1.08	-1.36	2.73	0.00	-0.01	-0.01
C17	-1.29	0.91	-0.71	-0.85	0.67	-0.48
C18	-1.44	2.11	-1.38	2.54	-0.59	0.60
H19	1.81	3.05	-1.54	0.19	-0.05	0.05
H20	2.07	0.92	-0.33	-0.02	-0.04	0.02
H21	-1.47	-1.75	-0.63	-0.02	0.01	0.00
H22	0.20	-3.39	1.40	0.00	0.00	0.00
H23	-0.60	-5.36	0.08	0.00	0.00	0.00
H24	-1.45	-4.23	-1.10	-0.01	0.00	-0.02
H25	2.23	-1.36	0.85	0.00	0.01	0.00
H26	0.74	0.81	2.46	0.00	0.00	-0.01
H27	2.50	0.35	2.63	-0.02	0.00	-0.01
H28	0.06	-1.52	3.03	-0.01	0.00	0.00
H29	1.81	-2.01	3.20	0.00	-0.01	0.00
H30	-2.16	0.33	-0.46	-0.02	-0.07	0.03
H31	-2.43	2.46	-1.67	0.26	0.28	-0.12

**CN(C)CC[C@@H](Br)c1cccs1**

Energy above the relaxed shape: 0.36 eV

atom	x (Å)	y (Å)	z (Å)	Fx (eV/Å)	Fy (eV/Å)	Fz (eV/Å)
C1	-2.05	1.43	-0.81	-0.90	0.44	-0.71
N2	-0.71	1.02	-1.13	-0.35	-0.60	-0.38
C3	-0.27	1.64	-2.37	-0.58	-3.96	-1.01
C4	0.14	1.35	-0.02	0.86	1.06	-0.67
C5	1.52	0.74	-0.13	0.15	-0.38	-1.54
C6	1.42	-0.78	-0.29	0.21	0.19	1.19
Br7	3.24	-1.46	-0.60	-0.01	-0.10	0.00
C8	0.79	-1.45	0.90	1.55	0.82	-0.48
C9	-0.24	-2.32	0.88	-1.58	-0.64	-0.65
C10	-0.64	-2.76	2.17	1.26	0.91	0.28
C11	0.15	-2.21	3.15	0.00	-0.23	0.51
S12	1.39	-1.20	2.51	-0.50	-0.16	-0.28
H13	-2.75	1.15	-1.62	0.33	0.04	0.06
H14	-2.43	0.92	0.07	0.19	0.12	0.29
H15	-2.14	2.53	-0.71	-0.03	-0.37	0.25
H16	0.70	1.21	-2.67	-0.16	0.25	0.08
H17	-0.99	1.39	-3.19	0.46	0.06	0.68
H18	-0.22	2.65	-2.31	0.34	3.60	0.32
H19	-0.32	1.06	0.88	-0.53	-0.48	0.89
H20	0.25	2.45	0.02	0.12	0.12	0.19
H21	2.12	0.98	0.71	0.43	0.18	0.91
H22	2.09	1.13	-1.00	-0.49	-0.20	0.49
H23	0.87	-1.04	-1.16	-0.33	-0.15	-0.53
H24	-0.77	-2.58	-0.06	0.42	0.10	0.63
H25	-1.43	-3.41	2.41	-0.88	-0.72	0.01
H26	0.10	-2.39	4.22	0.00	0.10	-0.55

**C=CC[C@@H]1C[C@H]1/C=C\c1ccc(OC)cc1**

Energy above the relaxed shape: 0.72 eV

atom	x (Å)	y (Å)	z (Å)	Fx (eV/Å)	Fy (eV/Å)	Fz (eV/Å)
C1	1.57	-1.92	1.94	-0.31	0.06	0.41
C2	0.62	-1.81	2.89	0.83	-2.29	-1.19
C3	0.13	-0.58	3.47	-1.02	1.75	0.93
C4	0.82	0.68	3.01	1.20	-1.90	0.55
C5	0.12	1.95	3.03	0.02	3.32	1.63
C6	0.38	1.32	1.73	-0.43	-0.21	-2.30
C7	1.38	1.92	0.81	0.46	-0.02	1.48
C8	1.48	1.78	-0.50	-1.81	-0.74	-1.22
C9	0.56	1.06	-1.46	0.34	-1.58	3.18
C10	0.23	1.60	-2.65	-0.53	0.51	-2.23
C11	-0.61	0.94	-3.57	0.33	-2.37	4.29
C12	-1.18	-0.31	-3.17	0.50	0.84	-1.52
O13	-1.99	-0.90	-4.12	0.38	-0.45	0.97
C14	-2.48	-2.20	-3.76	-2.43	1.84	-0.93
C15	-0.81	-0.89	-1.97	-0.50	-1.09	0.60
C16	0.02	-0.22	-1.09	0.29	1.56	-1.47
H17	2.08	-1.05	1.53	-0.11	-0.16	0.10
H18	1.89	-2.89	1.57	-0.13	0.23	0.08
H19	0.16	-2.76	3.23	0.29	0.78	-0.13
H20	0.18	-0.65	4.58	-0.02	0.05	-0.46
H21	-0.95	-0.45	3.25	0.43	-0.23	0.15
H22	1.91	0.66	3.18	-0.70	0.25	-0.08
H23	0.69	2.89	3.29	-0.56	-1.23	-0.38
H24	-0.90	2.02	3.39	0.06	-0.30	-0.04
H25	-0.52	0.90	1.24	0.75	0.13	0.34
H26	2.18	2.52	1.30	-0.71	-0.38	-0.27
H27	2.19	2.36	-1.00	1.28	0.77	-0.60
H28	0.63	2.56	-2.95	0.02	-0.04	0.10
H29	-0.89	1.33	-4.45	-0.82	1.43	-3.10
H30	-3.10	-2.14	-2.86	0.17	-0.04	-0.26
H31	-1.73	-2.91	-3.63	1.66	-1.23	0.18
H32	-3.13	-2.49	-4.62	0.45	0.05	0.63
H33	-1.18	-1.91	-1.68	0.33	1.08	-0.29
H34	0.30	-0.66	-0.18	0.29	-0.42	0.84

**Sc1ccc(Oc2ccccc2)cc1**

Energy above the relaxed shape: 2.92 eV

atom	x (Å)	y (Å)	z (Å)	Fx (eV/Å)	Fy (eV/Å)	Fz (eV/Å)
S1	-4.37	-2.68	0.36	0.00	0.01	0.00
C2	-2.70	-2.12	0.15	0.01	-0.01	0.00
C3	-2.49	-0.88	-0.44	-0.01	0.01	-0.01
C4	-1.20	-0.37	-0.58	0.07	-0.01	0.01
C5	-0.12	-1.12	-0.14	-0.22	-0.05	0.11
O6	1.18	-0.72	-0.33	-0.21	0.53	0.58
C7	1.48	0.62	-0.19	3.66	-2.90	-5.91
C8	1.16	1.52	0.64	-10.15	-6.90	9.47
C9	1.34	2.71	0.96	2.93	7.41	-0.22
C10	2.26	3.27	0.08	0.63	1.45	-0.13
C11	2.80	2.48	-0.93	0.13	0.08	-0.13
C12	2.41	1.15	-1.07	0.72	-0.58	-1.19
C13	-0.31	-2.37	0.43	-0.01	0.03	-0.03
C14	-1.60	-2.87	0.59	0.02	-0.01	0.00
H15	-4.10	-3.99	0.29	0.00	0.00	0.00
H16	-3.33	-0.31	-0.80	-0.01	0.00	0.00
H17	-1.05	0.59	-1.04	0.00	0.01	0.01
H18	0.24	0.95	1.53	2.34	1.30	-2.33
H19	0.93	3.32	1.76	-0.18	-0.53	-0.02
H20	2.56	4.30	0.18	0.14	0.09	-0.13
H21	3.52	2.90	-1.62	-0.04	-0.02	0.04
H22	2.81	0.52	-1.85	0.15	0.08	-0.13
H23	0.54	-2.94	0.76	0.00	0.00	0.01
H24	-1.75	-3.83	1.06	0.00	0.02	0.00

**NC[C@H]1CC[C@H](CO)CC1**

Energy above the relaxed shape: 1.20 eV

atom	x (Å)	y (Å)	z (Å)	Fx (eV/Å)	Fy (eV/Å)	Fz (eV/Å)
N1	2.77	-0.64	-2.32	-0.94	5.12	0.29
C2	1.37	-0.09	-2.38	1.53	-0.09	-0.32
C3	0.57	-0.36	-1.13	3.53	-1.44	1.25
C4	1.21	0.33	0.10	-1.25	1.15	0.19
C5	0.38	0.05	1.41	1.31	1.65	-0.83
C6	-1.07	0.49	1.25	0.86	0.08	-1.73
C7	-1.89	0.14	2.48	-1.03	-0.30	-1.54
O8	-1.48	0.86	3.58	3.26	-0.18	2.37
C9	-1.64	-0.21	-0.03	-0.89	-0.11	1.08
C10	-0.78	0.05	-1.28	-4.16	3.15	-0.58
H11	3.30	-0.32	-3.11	-0.01	-0.15	-0.01
H12	2.76	-1.57	-2.29	-0.02	-4.52	-0.01
H13	0.84	-0.53	-3.22	-0.38	-0.02	-0.43
H14	1.47	0.99	-2.57	-0.19	-0.42	0.17
H15	0.57	-1.46	-0.94	0.14	0.52	-0.13
H16	2.23	0.07	0.25	0.75	-0.65	0.00
H17	1.26	1.42	-0.15	-0.32	-0.51	0.35
H18	0.87	0.55	2.28	-0.32	-0.23	-0.66
H19	0.49	-0.99	1.54	-0.35	-1.28	0.47
H20	-1.01	1.63	1.02	-0.60	-1.66	0.74
H21	-1.86	-1.00	2.65	-0.24	1.44	-0.28
H22	-2.92	0.52	2.25	0.65	-0.85	0.51
H23	-0.50	0.61	3.83	-3.09	0.71	-0.91
H24	-2.71	0.06	-0.14	0.71	0.40	-0.33
H25	-1.76	-1.30	0.15	0.65	0.34	0.01
H26	-0.85	1.22	-1.51	0.23	-2.18	0.40
H27	-1.28	-0.44	-2.12	0.16	0.04	-0.06

**CNC(=O)CS(C)(=O)=O**

Energy above the relaxed shape: 1.12 eV

atom	x (Å)	y (Å)	z (Å)	Fx (eV/Å)	Fy (eV/Å)	Fz (eV/Å)
C1	0.45	-2.15	1.63	-0.07	0.15	-0.07
N2	0.21	-1.41	0.41	1.35	-0.57	-0.55
C3	-0.91	-0.66	0.28	11.45	-0.79	-11.25
O4	-1.68	-0.60	1.02	-13.10	1.12	12.51
C5	-1.04	0.09	-1.04	0.41	0.21	-0.73
S6	0.32	1.15	-1.46	-0.12	-0.19	-0.07
C7	0.44	2.23	-0.07	0.01	0.01	0.02
O8	1.51	0.33	-1.50	0.00	0.07	-0.02
O9	-0.05	1.91	-2.61	0.03	0.10	-0.04
H10	1.35	-2.74	1.51	0.00	-0.01	0.02
H11	0.56	-1.48	2.49	0.03	-0.03	0.04
H12	-0.39	-2.81	1.83	0.00	-0.06	0.03
H13	0.95	-1.28	-0.26	0.00	-0.07	0.12
H14	-1.10	-0.60	-1.89	0.01	0.03	-0.02
H15	-1.94	0.69	-1.00	-0.01	0.02	0.02
H16	0.64	1.65	0.82	0.02	-0.01	0.00
H17	-0.48	2.79	0.02	-0.01	0.01	-0.01
H18	1.28	2.89	-0.29	0.00	0.00	0.01